## Calculated bond lengths and angles (gas phase, atoms numbered as in the SMILES, hydrogens last)

### N#C[C@H]1CCN[C@H]1/N=N/C(=O)c1scc(NO)c1CN

bond	length (Å)
N1#C2	1.156
C2-C3	1.458
C3-C4	1.539
C4-C5	1.540
C5-N6	1.476
N6-C7	1.437
C7-N8	1.482
N8=N9	1.240
N9-C10	1.456
C10=O11	1.207
C10-C12	1.460
C12:S13	1.721
S13:C14	1.708
C14:C15	1.368
C15-N16	1.402
N16-O17	1.423
C15:C18	1.425
C18-C19	1.495
C19-N20	1.467
C7-C3	1.528
C18:C12	1.378
C3-H21	1.090
C4-H22	1.087
C4-H23	1.086
C5-H24	1.088
C5-H25	1.090
N6-H26	1.011
C7-H27	1.090
C14-H28	1.075
N16-H29	1.017
O17-H30	0.960
C19-H31	1.086
C19-H32	1.092
N20-H33	1.013
N20-H34	1.013

angle	value (degrees)
N1-C2-C3	179.0
C2-C3-C4	114.7
C2-C3-C7	114.5
C4-C3-C7	102.7
C3-C4-C5	103.6
C4-C5-N6	104.8
C5-N6-C7	108.7
N6-C7-N8	108.6
N6-C7-C3	100.8
N8-C7-C3	110.4
C7-N8-N9	111.7
N8-N9-C10	113.9
N9-C10-O11	117.2
N9-C10-C12	117.5

### N#C[C@H]1CCN[C@@H]1/N=N\C(=O)c1scc(NO)c1CN

bond	length (Å)
N1#C2	1.157
C2-C3	1.463
C3-C4	1.535
C4-C5	1.519
C5-N6	1.464
N6-C7	1.438
C7-N8	1.498
N8=N9	1.240
N9-C10	1.454
C10=O11	1.210
C10-C12	1.460
C12:S13	1.724
S13:C14	1.707
C14:C15	1.370
C15-N16	1.399
N16-O17	1.423
C15:C18	1.428
C18-C19	1.501
C19-N20	1.469
C7-C3	1.551
C18:C12	1.381
C3-H21	1.090
C4-H22	1.086
C4-H23	1.088
C5-H24	1.095
C5-H25	1.088
N6-H26	1.006
C7-H27	1.088
C14-H28	1.075
N16-H29	1.019
O17-H30	0.960
C19-H31	1.092
C19-H32	1.089
N20-H33	1.011
N20-H34	1.014

angle	value (degrees)
N1-C2-C3	177.9
C2-C3-C4	112.3
C2-C3-C7	109.1
C4-C3-C7	102.7
C3-C4-C5	102.5
C4-C5-N6	102.6
C5-N6-C7	110.8
N6-C7-N8	110.0
N6-C7-C3	105.6
N8-C7-C3	106.9
C7-N8-N9	117.4
N8-N9-C10	122.3
N9-C10-O11	120.6
N9-C10-C12	112.7